Bond strengths (computed, isolated molecules, 298.15 K, some bonds left out, ±0.5 kcal/mol):

NC(O)C(=O)OCCO:

bond: radicals formed; bond dissociation enthalpy (kcal/mol)
O-H: NC([O])C(=O)OCCO + [H]; 110.1
O-H: NC(O)C(=O)OCC[O] + [H]; 107.2
N-H: [NH]C(O)C(=O)OCCO + [H]; 102.5
C-O: NC(O)[C]=O + [O]CCO; 101.7
C-H: NC(O)C(=O)O[CH]CO + [H]; 99.7
C-O: [CH2]COC(=O)C(N)O + [OH]; 95.8
C-H: NC(O)C(=O)OC[CH]O + [H]; 91.9
C-C: N[CH]O + O=[C]OCCO; 88.7
C-C: [CH2]OC(=O)C(N)O + [CH2]O; 88.0
C-O: N[CH]C(=O)OCCO + [OH]; 80.2
C-H: N[C](O)C(=O)OCCO + [H]; 78.7
C-N: [NH2] + O=C([CH]O)OCCO; 75.6

CC(C)c1cc(CO)cc(S(C)(=O)=O)c1:

C-H: CC(C)c1cc(CO)[c]c(S(C)(=O)=O)c1 + [H]; 114.6
C-H: CC(C)c1[c]c(S(C)(=O)=O)cc(CO)c1 + [H]; 113.9
C-H: CC(C)c1[c]c(CO)cc(S(C)(=O)=O)c1 + [H]; 112.8
O-H: CC(C)c1cc(C[O])cc(S(C)(=O)=O)c1 + [H]; 105.2
C-H: [CH2]S(=O)(=O)c1cc(CO)cc(C(C)C)c1 + [H]; 104.3
C-C: C[CH]C + CS(=O)(=O)c1c[c]cc(CO)c1; 101.8
C-H: [CH2]C(C)c1cc(CO)cc(S(C)(=O)=O)c1 + [H]; 101.7
C-C: CC(C)c1c[c]cc(S(C)(=O)=O)c1 + [CH2]O; 99.6
C-H: C[C](C)c1cc(CO)cc(S(C)(=O)=O)c1 + [H]; 86.8
C-S: CC(C)c1c[c]cc(CO)c1 + C[S](=O)=O; 83.4
C-H: CC(C)c1cc([CH]O)cc(S(C)(=O)=O)c1 + [H]; 82.7
C-O: [CH2]c1cc(C(C)C)cc(S(C)(=O)=O)c1 + [OH]; 81.5
C-C: [CH3] + C[CH]c1cc(CO)cc(S(C)(=O)=O)c1; 77.1
C-S: CC(C)c1cc(CO)cc([S](=O)=O)c1 + [CH3]; 71.7

C#CCOC(=O)C(O)C(C)=O:

C-H: [C]#CCOC(=O)C(O)C(C)=O + [H]; 133.8
C-C: [C]#C + [CH2]OC(=O)C(O)C(C)=O; 121.4
O-H: C#CCOC(=O)C([O])C(C)=O + [H]; 108.5
C-O: C#CC[O] + CC(=O)C(O)[C]=O; 99.0
C-H: C#CCOC(=O)C(O)C([CH2])=O + [H]; 96.5
C-H: C#C[CH]OC(=O)C(O)C(C)=O + [H]; 88.2
C-O: C#CCOC(=O)[CH]C(C)=O + [OH]; 87.5
C-C: C#CCOC(=O)C(O)[C]=O + [CH3]; 87.3
C-H: C#CCOC(=O)[C](O)C(C)=O + [H]; 77.6
C-O: C#C[CH2] + CC(=O)C(O)C([O])=O; 75.5
C-C: C#CCO[C]=O + CC(=O)[CH]O; 72.1
C-C: C#CCOC(=O)[CH]O + C[C]=O; 67.0

CS(=O)CC(N)c1ccc(N)cc1:

C-H: CS(=O)CC(N)c1c[c]c(N)cc1 + [H]; 112.9
C-H: CS(=O)CC(N)c1[c]cc(N)cc1 + [H]; 112.3
C-N: CS(=O)CC(N)c1cc[c]cc1 + [NH2]; 104.2
N-H: CS(=O)CC([NH])c1ccc(N)cc1 + [H]; 102.2
C-H: [CH2]S(=O)CC(N)c1ccc(N)cc1 + [H]; 100.9
C-H: CS(=O)[CH]C(N)c1ccc(N)cc1 + [H]; 99.8
C-C: CS(=O)C[CH]N + Nc1cc[c]cc1; 93.4
N-H: CS(=O)CC(N)c1ccc([NH])cc1 + [H]; 90.6
C-H: CS(=O)C[C](N)c1ccc(N)cc1 + [H]; 79.8
C-C: [CH2]S(C)=O + N[CH]c1ccc(N)cc1; 73.8
C-N: CS(=O)C[CH]c1ccc(N)cc1 + [NH2]; 73.7
C-S: C[S]=O + [CH2]C(N)c1ccc(N)cc1; 56.5
C-S: [CH3] + Nc1ccc(C(N)C[S]=O)cc1; 55.0

[C-]#[N+]CC1CC1:

C-H: [C-]#[N+]CC1[CH]C1 + [H]; 109.1
C-H: [C-]#[N+]C[C]1CC1 + [H]; 107.9
C-C: [C-]#[N+][CH2] + [CH]1CC1; 93.7
C-H: [C-]#[N+][CH]C1CC1 + [H]; 90.1

Sc1cc(Cl)n[nH]1:

C-H: Sc1[c]c(Cl)n[nH]1 + [H]; 122.5
C-Cl: Sc1c[c]n[nH]1 + [Cl]; 99.3
N-H: SC1=CC(Cl)=N[N]1 + [H]; 97.1
C-S: [SH] + Clc1c[c][nH]n1; 94.1
S-H: [S]c1cc(Cl)n[nH]1 + [H]; 76.7

CC(C)C1CNCC1F:

C-F: CC(C)C1[CH]CNC1 + [F]; 113.3
C-H: [CH2]C(C)C1CNCC1F + [H]; 101.6
C-H: CC(C)C1CNC[C]1F + [H]; 99.9
C-H: C[C](C)C1CNCC1F + [H]; 97.2
C-H: CC(C)[C]1CNCC1F + [H]; 96.2
N-H: CC(C)C1C[N]CC1F + [H]; 92.2
C-H: CC(C)C1[CH]NCC1F + [H]; 91.9
C-H: CC(C)C1CN[CH]C1F + [H]; 90.9
C-C: [CH3] + C[CH]C1CNCC1F; 88.4
C-C: C[CH]C + FC1[CH]CNC1; 87.2

Nc1cccc(S(=O)(=O)NCS)c1:

C-H: Nc1[c]c(S(=O)(=O)NCS)ccc1 + [H]; 114.9
C-H: Nc1cc[c]c(S(=O)(=O)NCS)c1 + [H]; 114.2
C-H: Nc1[c]ccc(S(=O)(=O)NCS)c1 + [H]; 113.6
C-H: Nc1c[c]cc(S(=O)(=O)NCS)c1 + [H]; 113.0
C-N: [NH2] + O=S(=O)(NCS)c1c[c]ccc1; 104.9
N-H: Nc1cccc(S(=O)(=O)[N]CS)c1 + [H]; 100.5
N-H: [NH]c1cccc(S(=O)(=O)NCS)c1 + [H]; 93.1
C-H: Nc1cccc(S(=O)(=O)N[CH]S)c1 + [H]; 91.9
S-H: Nc1cccc(S(=O)(=O)NC[S])c1 + [H]; 87.8
C-S: Nc1c[c]ccc1 + O=[S](=O)NCS; 86.1
C-N: [NH]S(=O)(=O)c1cccc(N)c1 + [CH2]S; 82.7
N-S: Nc1cccc([S](=O)=O)c1 + [NH]CS; 72.7
C-S: [CH2]NS(=O)(=O)c1cccc(N)c1 + [SH]; 69.5